Conformers, computed (gas phase, atoms numbered as in the SMILES, hydrogens last, ±0.1 kcal/mol)

C[C@@H](CO)P(C)C

| conformer | shape | energy above the lowest (kcal/mol) |
| --- | --- | --- |
| 1 | C1-C2-C3-O4 58°; C2-C3-O4-H14 53°; C1-C2-P5-C6 159° | 0.00 |
| 2 | C1-C2-C3-O4 -170°; C2-C3-O4-H14 -53°; C1-C2-P5-C6 67° | 0.11 |
| 3 | C1-C2-C3-O4 -62°; C2-C3-O4-H14 178°; C1-C2-P5-C6 166° | 0.81 |
| 4 | C1-C2-C3-O4 -62°; C2-C3-O4-H14 70°; C1-C2-P5-C6 168° | 0.91 |
| 5 | C1-C2-C3-O4 174°; C2-C3-O4-H14 -78°; C1-C2-P5-C6 146° | 1.01 |

C[C@@H](CO)S(C)(=O)=O

| conformer | shape | energy above the lowest (kcal/mol) |
| --- | --- | --- |
| 1 | C1-C2-C3-O4 -162°; C2-C3-O4-H15 -61°; C1-C2-S5-C6 74°; hydrogen bond O4-H···O8 2.04 Å | 0.00 |
| 2 | C1-C2-C3-O4 -164°; C2-C3-O4-H15 -55°; C1-C2-S5-C6 -53°; hydrogen bond O4-H···O7 1.99 Å | 0.23 |
| 3 | C1-C2-C3-O4 -172°; C2-C3-O4-H15 -174°; C1-C2-S5-C6 164° | 1.45 |
| 4 | C1-C2-C3-O4 56°; C2-C3-O4-H15 174°; C1-C2-S5-C6 -54° | 1.52 |
| 5 | C1-C2-C3-O4 -64°; C2-C3-O4-H15 -178°; C1-C2-S5-C6 62° | 2.84 |

C[C@@H](CO)[Si](C)(C)C

| conformer | shape | energy above the lowest (kcal/mol) |
| --- | --- | --- |
| 1 | C1-C2-C3-O4 72°; C2-C3-O4-H15 -67°; C1-C2-Si5-C6 -167° | 0.00 |
| 2 | C1-C2-C3-O4 -58°; C2-C3-O4-H15 -61°; C1-C2-Si5-C6 177° | 0.24 |
| 3 | C1-C2-C3-O4 -62°; C2-C3-O4-H15 178°; C1-C2-Si5-C6 176° | 0.28 |
| 4 | C1-C2-C3-O4 58°; C2-C3-O4-H15 58°; C1-C2-Si5-C6 55° | 1.25 |